Bond dissociation enthalpies, calculated (gas phase, 298.15 K, machine-learned potential, ±0.03 eV)

COC(=O)c1cccc2cc(C(F)(F)F)[nH]c12

bond: radicals formed, bond dissociation enthalpy (eV)
C-H: COC(=O)c1cccc2[c]c(C(F)(F)F)[nH]c12 + [H], 5.254
C-F: COC(=O)c1cccc2cc([C](F)F)[nH]c12 + [F], 5.116
C-C: COC(=O)c1cccc2c[c][nH]c12 + F[C](F)F, 5.021
C-H: COC(=O)c1[c]ccc2cc(C(F)(F)F)[nH]c12 + [H], 4.951
C-H: COC(=O)c1c[c]cc2cc(C(F)(F)F)[nH]c12 + [H], 4.926
C-H: COC(=O)c1cc[c]c2cc(C(F)(F)F)[nH]c12 + [H], 4.916
C-C: CO[C]=O + FC(F)(F)c1cc2ccc[c]c2[nH]1, 4.915
C-O: C[O] + O=[C]c1cccc2cc(C(F)(F)F)[nH]c12, 4.419
N-H: COC(=O)c1cccc2c1[N]C(C(F)(F)F)=C2 + [H], 4.418
C-H: [CH2]OC(=O)c1cccc2cc(C(F)(F)F)[nH]c12 + [H], 4.312
C-O: [CH3] + [O]C(=O)c1cccc2cc(C(F)(F)F)[nH]c12, 3.911

COC(=O)c1cccc2cc(C3CC3)[nH]c12

C-C: COC(=O)c1cccc2c[c][nH]c12 + [CH]1CC1, 5.223
C-H: COC(=O)c1cccc2[c]c(C3CC3)[nH]c12 + [H], 5.200
C-H: COC(=O)c1[c]ccc2cc(C3CC3)[nH]c12 + [H], 4.943
C-C: CO[C]=O + [c]1cccc2cc(C3CC3)[nH]c12, 4.917
C-H: COC(=O)c1c[c]cc2cc(C3CC3)[nH]c12 + [H], 4.909
C-H: COC(=O)c1cc[c]c2cc(C3CC3)[nH]c12 + [H], 4.894
C-H: COC(=O)c1cccc2cc(C3[CH]C3)[nH]c12 + [H], 4.712
C-O: C[O] + O=[C]c1cccc2cc(C3CC3)[nH]c12, 4.379
C-H: [CH2]OC(=O)c1cccc2cc(C3CC3)[nH]c12 + [H], 4.296
N-H: COC(=O)c1cccc2c1[N]C(C1CC1)=C2 + [H], 4.236
C-H: COC(=O)c1cccc2cc([C]3CC3)[nH]c12 + [H], 4.138
C-O: [CH3] + [O]C(=O)c1cccc2cc(C3CC3)[nH]c12, 3.856